Conformers of CN[C@H]1C[C@@H](O)C[C@H]1Cl (calculated, gas phase, atoms numbered as in the SMILES, hydrogens last, ±0.4 kJ/mol)

conformer	shape	ΔE (kJ/mol)
1	C1-N2-C3-C4 80°; C4-C5-O6-H18 55°; hydrogen bond O6-H···N2 2.08 Å	0.00
2	C1-N2-C3-C4 61°; C4-C5-O6-H18 62°	12.23
3	C1-N2-C3-C4 61°; C4-C5-O6-H18 -175°	20.56
4	C1-N2-C3-C4 60°; C4-C5-O6-H18 -63°	20.57